Geometry and vibrations (computed, isolated molecules, Å, at the energy minimum)

CO[C@@H]1C[C@@H]2CCC[C@H](Cl)[C@@H]2N(C)C1, C11H20ClNO

Frequencies (harmonic, cm-1): 53, 78, 102, 144, 173, 178, 193, 230, 245, 270, 292, 298, 337, 375, 394, 418, 432, 472, 489, 528, 553, 581, 651, 722, 817, 860, 871, 884, 922, 927, 949, 982, 990, 1032, 1053, 1087, 1094, 1102, 1118, 1136, 1146, 1149, 1165, 1182, 1190, 1192, 1211, 1232, 1251, 1266, 1275, 1294, 1306, 1308, 1332, 1353, 1357, 1374, 1377, 1385, 1390, 1403, 1411, 1414, 1430, 1460, 1480, 1481, 1493, 1494, 1498, 1503, 1503, 1518, 1520, 1529, 2960, 2965, 2970, 2998, 3010, 3015, 3019, 3024, 3039, 3045, 3060, 3062, 3070, 3073, 3090, 3094, 3098, 3103, 3109, 3136
Zero-point energy: 191.3 kcal/mol
Entropy at 298.15 K (vibrations below 60 cm^-1 counted as 60): 480.7 J/(mol K)
Rotational constants (GHz): 0.830, 0.491, 0.421

34
CO[C@@H]1C[C@@H]2CCC[C@H](Cl)[C@@H]2N(C)C1 C11H20ClNO
H 1.543 -0.492 1.610
C -0.305 -2.016 -0.555
H 0.337 -2.826 -0.893
H 0.781 3.397 3.570
H -2.126 -3.127 -0.761
N 1.661 -0.368 -0.528
C 1.776 0.214 0.805
C 0.540 3.147 2.541
H 0.424 -0.836 -2.084
H -2.635 1.134 -1.114
H 2.537 -1.821 -1.740
H 1.018 3.872 1.875
H -0.543 3.211 2.409
H -3.597 -1.166 -1.192
H 2.452 -2.291 -0.028
H -1.177 1.992 0.633
C -0.586 0.547 -0.834
C -1.706 -2.189 -1.122
H -2.710 -0.933 0.303
H -1.613 -2.269 -2.210
H -1.971 0.190 -2.437
C 0.883 1.430 0.962
H -0.946 0.379 1.311
C 2.606 -1.449 -0.717
C 0.320 -0.679 -1.001
C -2.001 0.275 -1.346
H 3.616 -1.071 -0.561
C -2.600 -1.006 -0.781
H -0.142 1.317 -1.474
H 1.247 2.225 0.295
C -0.553 1.097 0.590
Cl -0.369 -2.257 1.234
O 1.027 1.847 2.307
H 2.813 0.525 0.934

CO[C@@H]1C[C@@H]2CCC[C@H](Cl)[C@H]2N(C)C1, C11H20ClNO

Frequencies (harmonic, cm-1): 46, 63, 94, 130, 151, 166, 202, 252, 259, 283, 305, 319, 337, 367, 398, 424, 426, 451, 462, 488, 539, 563, 575, 762, 846, 857, 869, 888, 932, 952, 964, 984, 1013, 1038, 1060, 1065, 1113, 1123, 1126, 1135, 1154, 1155, 1168, 1172, 1179, 1185, 1226, 1234, 1246, 1255, 1270, 1274, 1298, 1303, 1311, 1336, 1353, 1362, 1375, 1382, 1388, 1389, 1406, 1410, 1426, 1468, 1481, 1487, 1493, 1497, 1503, 1504, 1506, 1509, 1514, 1519, 2909, 2929, 2977, 2987, 3002, 3005, 3018, 3028, 3030, 3041, 3060, 3073, 3079, 3084, 3086, 3086, 3092, 3102, 3139, 3154
Zero-point energy: 191.1 kcal/mol
Entropy at 298.15 K (vibrations below 60 cm^-1 counted as 60): 485.9 J/(mol K)
Rotational constants (GHz): 0.993, 0.398, 0.298

34
CO[C@@H]1C[C@@H]2CCC[C@H](Cl)[C@H]2N(C)C1 C11H20ClNO
H -2.740 0.102 -0.758
H 4.239 0.160 0.854
H 1.450 2.165 -0.906
H -3.949 -1.762 -0.924
C 2.698 1.652 0.793
H -1.892 2.569 0.415
C -3.308 -2.646 -0.894
H -2.380 2.146 -1.238
C 0.320 0.821 0.342
H 3.368 2.479 0.561
H -0.869 3.001 -0.963
H 2.140 -0.813 1.787
C -1.528 2.236 -0.566
H 2.565 1.646 1.877
H -0.227 -1.703 1.366
C -1.307 -1.475 -0.450
C 3.280 0.318 0.359
C 2.294 -0.781 0.704
N -0.863 0.941 -0.523
H 0.030 0.816 1.408
H -1.131 -1.569 -1.530
H 1.157 -0.517 -1.078
H 0.433 -2.632 0.023
H -2.126 -0.026 0.895
O -2.209 -2.479 -0.025
C -1.842 -0.081 -0.169
H 2.675 -1.760 0.408
C -0.010 -1.672 0.294
H -3.887 -3.483 -0.517
H 3.469 0.317 -0.718
H -2.972 -2.871 -1.910
C 0.966 -0.540 0.001
C 1.344 1.945 0.157
Cl 0.811 3.495 0.926